Conformers, computed (gas phase, atoms numbered as in the SMILES, hydrogens last, ±0.4 kJ/mol)

CC(C)(C)[C@](Cc1nncs1)(C(N)=O)[C@@]1(Br)CCCCNC1:

{"conformer": "1", "shape": "C1-C2-C5-C6 155°; C2-C5-C6-C7 -176°; C5-C6-C7-N8 -108°; C2-C5-C12-N13 -89°; C5-C12-N13-H35 5°", "relative_energy_kj_per_mol": 0.00}
{"conformer": "2", "shape": "C1-C2-C5-C6 76°; C2-C5-C6-C7 -176°; C5-C6-C7-N8 -111°; C2-C5-C12-N13 -74°; C5-C12-N13-H35 -17°", "relative_energy_kj_per_mol": 3.87}
{"conformer": "3", "shape": "C1-C2-C5-C6 -50°; C2-C5-C6-C7 -54°; C5-C6-C7-N8 -78°; C2-C5-C12-N13 116°; C5-C12-N13-H35 -176°; hydrogen bond N13-H···N8 1.87 Å", "relative_energy_kj_per_mol": 6.04}
{"conformer": "4", "shape": "C1-C2-C5-C6 -79°; C2-C5-C6-C7 179°; C5-C6-C7-N8 65°; C2-C5-C12-N13 -103°; C5-C12-N13-H35 -177°; hydrogen bond N13-H···N21 1.93 Å", "relative_energy_kj_per_mol": 12.61}
{"conformer": "5", "shape": "C1-C2-C5-C6 -36°; C2-C5-C6-C7 -64°; C5-C6-C7-N8 -86°; C2-C5-C12-N13 133°; C5-C12-N13-H35 -20°; hydrogen bond N13-H···N8 1.94 Å", "relative_energy_kj_per_mol": 14.88}

CC(C)(C)C(F)(F)[C@]12NCCC[C@]1(C(C)(C)C)CC[C@H]2N:

{"conformer": "1", "shape": "C1-C2-C5-F6 80°; C2-C5-C8-N9 -51°; C12-C13-C14-C15 79°; C19-C20-N21-H52 -136°", "relative_energy_kj_per_mol": 0.00}
{"conformer": "2", "shape": "C1-C2-C5-F6 76°; C2-C5-C8-N9 -55°; C12-C13-C14-C15 -85°; C19-C20-N21-H52 45°", "relative_energy_kj_per_mol": 6.56}
{"conformer": "3", "shape": "C1-C2-C5-F6 56°; C2-C5-C8-N9 -60°; C12-C13-C14-C15 -156°; C19-C20-N21-H52 77°", "relative_energy_kj_per_mol": 6.85}
{"conformer": "4", "shape": "C1-C2-C5-F6 -180°; C2-C5-C8-N9 178°; C12-C13-C14-C15 75°; C19-C20-N21-H52 -147°", "relative_energy_kj_per_mol": 13.65}
{"conformer": "5", "shape": "C1-C2-C5-F6 -63°; C2-C5-C8-N9 178°; C12-C13-C14-C15 -159°; C19-C20-N21-H52 -43°", "relative_energy_kj_per_mol": 21.11}

CC(C)(C)C(F)(F)[C@]12NCCC[C@@]1(C(C)(C)C)CC[C@H]2N:

{"conformer": "1", "shape": "C1-C2-C5-F6 -77°; C2-C5-C8-N9 -50°; C12-C13-C14-C15 57°; C19-C20-N21-H52 -79°; C5 on C8 axial; C20 on C8 equatorial; C14 on C13 equatorial; C18 on C13 axial", "relative_energy_kj_per_mol": 0.00}
{"conformer": "2", "shape": "C1-C2-C5-F6 -54°; C2-C5-C8-N9 -29°; C12-C13-C14-C15 52°; C19-C20-N21-H52 -158°; hydrogen bond N9-H···N21 2.15 Å", "relative_energy_kj_per_mol": 11.23}
{"conformer": "3", "shape": "C1-C2-C5-F6 -80°; C2-C5-C8-N9 -52°; C12-C13-C14-C15 -174°; C19-C20-N21-H52 -53°; C5 on C8 axial; C20 on C8 equatorial; C14 on C13 equatorial; C18 on C13 axial", "relative_energy_kj_per_mol": 11.98}
{"conformer": "4", "shape": "C1-C2-C5-F6 -175°; C2-C5-C8-N9 -56°; C12-C13-C14-C15 -62°; C19-C20-N21-H52 -85°", "relative_energy_kj_per_mol": 24.54}
{"conformer": "5", "shape": "C1-C2-C5-F6 175°; C2-C5-C8-N9 -57°; C12-C13-C14-C15 -58°; C19-C20-N21-H52 78°", "relative_energy_kj_per_mol": 26.88}

CC(C)(C)C(F)(F)[C@H]1CN[C@H](S)C[C@H]1C#CC#N:

{"conformer": "1", "shape": "C1-C2-C5-F6 -178°; C2-C5-C8-C9 95°; N10-C11-S12-H33 -58°; C5 on C8 equatorial; S12 on C11 equatorial; C15 on C14 axial", "relative_energy_kj_per_mol": 0.00}
{"conformer": "2", "shape": "C1-C2-C5-F6 -174°; C2-C5-C8-C9 -180°; N10-C11-S12-H33 -57°; C5 on C8 equatorial; S12 on C11 equatorial; C15 on C14 axial", "relative_energy_kj_per_mol": 3.08}
{"conformer": "3", "shape": "C1-C2-C5-F6 -57°; C2-C5-C8-C9 95°; N10-C11-S12-H33 152°; C5 on C8 equatorial; S12 on C11 equatorial; C15 on C14 axial", "relative_energy_kj_per_mol": 5.52}
{"conformer": "4", "shape": "C1-C2-C5-F6 -173°; C2-C5-C8-C9 -180°; N10-C11-S12-H33 150°; C5 on C8 equatorial; S12 on C11 equatorial; C15 on C14 axial", "relative_energy_kj_per_mol": 8.82}

CC(C)(C)C(F)(F)[C@H]1CS[C@H]1O:

{"conformer": "1", "shape": "C1-C2-C5-F6 180°; C2-C5-C8-C9 170°; S10-C11-O12-H26 56°", "relative_energy_kj_per_mol": 0.00}
{"conformer": "2", "shape": "C1-C2-C5-F6 59°; C2-C5-C8-C9 82°; S10-C11-O12-H26 170°", "relative_energy_kj_per_mol": 10.23}
{"conformer": "3", "shape": "C1-C2-C5-F6 178°; C2-C5-C8-C9 80°; S10-C11-O12-H26 -63°", "relative_energy_kj_per_mol": 13.77}

CC(C)(C)C(F)(F)[C@H]1CS[C@@H]1O:

{"conformer": "1", "shape": "C1-C2-C5-F6 178°; C2-C5-C8-C9 77°; S10-C11-O12-H26 94°", "relative_energy_kj_per_mol": 0.00}
{"conformer": "2", "shape": "C1-C2-C5-F6 -57°; C2-C5-C8-C9 77°; S10-C11-O12-H26 157°", "relative_energy_kj_per_mol": 1.05}
{"conformer": "3", "shape": "C1-C2-C5-F6 -63°; C2-C5-C8-C9 -58°; S10-C11-O12-H26 71°", "relative_energy_kj_per_mol": 18.99}